**Computed enthalpies of homolysis (gas phase, 298.15 K, some bonds left out, ±1.9 kJ/mol)**

**O=C(O)c1cc[nH]c1**

| bond | radicals formed | enthalpy of homolysis (kJ/mol) |
| --- | --- | --- |
| C-O | O=[C]c1cc[nH]c1 + hydroxyl radical, [OH] | 455.4 |
| C-C | O=[C]O + [c]1cc[nH]c1 | 483.2 |
| O-H | [O]C(=O)c1cc[nH]c1 + hydrogen atom, [H] | 457.3 |
| C-H | O=C(O)c1[c]c[nH]c1 + hydrogen atom, [H] | 505.0 |
| C-H | O=C(O)c1c[c][nH]c1 + hydrogen atom, [H] | 502.6 |
| N-H | O=C(O)C1=C[N]C=C1 + hydrogen atom, [H] | 408.4 |
| C-H | O=C(O)c1[c][nH]cc1 + hydrogen atom, [H] | 506.0 |

**O=C(O)c1ccsn1**

| bond | radicals formed | enthalpy of homolysis (kJ/mol) |
| --- | --- | --- |
| C-O | O=[C]c1ccsn1 + hydroxyl radical, [OH] | 464.0 |
| C-C | O=[C]O + [c]1ccsn1 | 433.8 |
| O-H | [O]C(=O)c1ccsn1 + hydrogen atom, [H] | 467.4 |
| C-H | O=C(O)c1[c]csn1 + hydrogen atom, [H] | 497.4 |
| C-H | O=C(O)c1c[c]sn1 + hydrogen atom, [H] | 493.0 |

**O=C(O)c1cncnn1**

| bond | radicals formed | enthalpy of homolysis (kJ/mol) |
| --- | --- | --- |
| C-O | O=[C]c1cncnn1 + hydroxyl radical, [OH] | 470.0 |
| C-C | O=[C]O + [c]1cncnn1 | 422.6 |
| O-H | [O]C(=O)c1cncnn1 + hydrogen atom, [H] | 475.7 |
| C-H | O=C(O)c1[c]ncnn1 + hydrogen atom, [H] | 454.1 |
| C-H | O=C(O)c1cn[c]nn1 + hydrogen atom, [H] | 466.1 |

**O=C(O)c1cnn[nH]1**

| bond | radicals formed | enthalpy of homolysis (kJ/mol) |
| --- | --- | --- |
| C-O | O=[C]c1cnn[nH]1 + hydroxyl radical, [OH] | 464.4 |
| C-C | O=[C]O + [c]1cnn[nH]1 | 477.9 |
| O-H | [O]C(=O)c1cnn[nH]1 + hydrogen atom, [H] | 471.7 |
| C-H | O=C(O)c1[c]nn[nH]1 + hydrogen atom, [H] | 504.4 |

**O=C(O)c1cnncn1**

| bond | radicals formed | enthalpy of homolysis (kJ/mol) |
| --- | --- | --- |
| C-O | O=[C]c1cnncn1 + hydroxyl radical, [OH] | 468.4 |
| C-C | O=[C]O + [c]1cnncn1 | 403.1 |
| O-H | [O]C(=O)c1cnncn1 + hydrogen atom, [H] | 473.5 |
| C-H | O=C(O)c1[c]nncn1 + hydrogen atom, [H] | 467.9 |
| C-H | O=C(O)c1cnn[c]n1 + hydrogen atom, [H] | 466.6 |

**O=C(O)c1cnsc1**

| bond | radicals formed | enthalpy of homolysis (kJ/mol) |
| --- | --- | --- |
| C-O | O=[C]c1cnsc1 + hydroxyl radical, [OH] | 459.7 |
| C-C | O=[C]O + [c]1cnsc1 | 458.7 |
| O-H | [O]C(=O)c1cnsc1 + hydrogen atom, [H] | 463.1 |
| C-H | O=C(O)c1[c]nsc1 + hydrogen atom, [H] | 469.3 |
| C-H | O=C(O)c1[c]snc1 + hydrogen atom, [H] | 497.2 |

**O=C(O)c1conn1**

| bond | radicals formed | enthalpy of homolysis (kJ/mol) |
| --- | --- | --- |
| C-O | O=[C]c1conn1 + hydroxyl radical, [OH] | 458.9 |
| C-C | O=[C]O + [c]1conn1 | 471.5 |
| O-H | [O]C(=O)c1conn1 + hydrogen atom, [H] | 468.1 |

**O=C(O)c1ncn[nH]1**

| bond | radicals formed | enthalpy of homolysis (kJ/mol) |
| --- | --- | --- |
| C-O | O=[C]c1ncn[nH]1 + hydroxyl radical, [OH] | 469.7 |
| C-C | O=[C]O + [c]1ncn[nH]1 | 464.7 |
| O-H | [O]C(=O)c1ncn[nH]1 + hydrogen atom, [H] | 476.3 |
| C-H | O=C(O)c1n[c]n[nH]1 + hydrogen atom, [H] | 501.6 |
| N-H | O=C(O)C1=NC=N[N]1 + hydrogen atom, [H] | 481.8 |